## Reaction thermochemistry (computed, isolated molecules, 298.15 K, machine-learned potential, ±0.7 kcal/mol)

reaction: ΔH (kcal/mol)
N#CCC[SiH3] + C -> C#N + CCC[SiH3]: 9.3
N#CCCc1ccc(C#N)cc1 + O -> N#CCCc1ccc(C(N)=O)cc1: -18.0
N#CCCc1ccc(C(F)(F)F)cc1 + ClCl -> N#CCCc1ccc(C(F)(F)F)c(Cl)c1 + Cl: -26.1